# Computed geometry and vibrations of C=C(OC)[C@](Cl)(SC)[C@@H](Oc1cccnc1)OC(F)(F)F, C12H13ClF3NO3S (gas phase, Å, at the energy minimum)

Harmonic vibrations (cm^-1): 17, 35, 41, 44, 65, 71, 77, 108, 128, 140, 147, 171, 190, 193, 211, 222, 244, 272, 277, 286, 332, 357, 388, 408, 418, 432, 468, 491, 543, 558, 586, 624, 625, 634, 672, 702, 721, 728, 742, 753, 813, 832, 857, 875, 895, 922, 930, 954, 984, 986, 995, 1016, 1037, 1057, 1078, 1094, 1127, 1138, 1153, 1184, 1199, 1212, 1228, 1243, 1265, 1289, 1313, 1324, 1357, 1358, 1392, 1413, 1422, 1460, 1469, 1484, 1496, 1501, 1510, 1516, 1625, 1632, 1691, 3025, 3056, 3099, 3130, 3151, 3160, 3164, 3182, 3188, 3191, 3200, 3214, 3287
Zero-point energy: 6.664 eV
Entropy at 298.15 K (vibrations below 60 cm^-1 counted as 60): 633.9 J/(mol K)
Rotational constants (GHz): 0.316, 0.258, 0.181

34
C=C(OC)[C@](Cl)(SC)[C@@H](Oc1cccnc1)OC(F)(F)F C12H13ClF3NO3S
H 1.766 -0.425 -4.811
H -2.313 -1.587 -0.457
H 2.666 0.707 -3.781
H 1.268 0.109 0.960
C -3.068 -0.514 2.524
F 4.018 -2.401 1.209
C 1.265 -0.606 0.140
H 0.305 -0.558 2.773
C -1.044 0.862 -2.060
C -0.682 -0.654 2.347
H -1.961 1.423 -1.977
H -2.114 1.783 0.294
C -1.287 2.485 0.176
H -1.129 3.032 1.099
F 2.065 -2.396 2.118
Cl 2.617 1.341 -1.104
C 1.232 0.190 -1.182
O -0.077 1.790 -0.076
C -0.873 -1.093 1.045
H 0.911 0.914 -4.020
H -1.507 3.181 -0.634
S 1.417 -0.955 -2.565
H -0.942 0.155 -2.865
C 1.718 0.194 -3.918
O 2.430 -1.395 0.157
C 2.922 -1.692 1.374
C -0.056 0.994 -1.174
O 0.148 -1.449 0.195
C -1.813 -0.354 3.096
H -1.719 -0.012 4.116
F 3.224 -0.596 2.079
H -3.962 -0.285 3.088
C -2.169 -1.234 0.556
N -3.254 -0.954 1.276